Vibrations (calculated, gas phase, harmonic)

FC(F)(F)[C@H](Cn1ccc2c1CCCN2)[C@@H]1CCC[C@H]2CC[C@H]21, C18H25F3N2

Vibrational wavenumbers, cm⁻¹: 24, 25, 50, 59, 68, 78, 125, 128, 134, 142, 177, 200, 212, 235, 269, 290, 295, 312, 320, 347, 360, 435, 442, 452, 467, 483, 511, 514, 550, 574, 599, 613, 649, 666, 679, 690, 706, 713, 763, 767, 782, 791, 824, 831, 850, 878, 880, 894, 905, 931, 949, 951, 961, 973, 983, 1008, 1011, 1039, 1056, 1081, 1086, 1097, 1101, 1102, 1111, 1135, 1143, 1148, 1169, 1178, 1184, 1202, 1204, 1218, 1236, 1243, 1250, 1255, 1265, 1271, 1285, 1288, 1291, 1295, 1304, 1312, 1324, 1343, 1349, 1361, 1363, 1371, 1374, 1378, 1386, 1397, 1400, 1413, 1439, 1444, 1473, 1482, 1483, 1491, 1496, 1500, 1503, 1508, 1510, 1515, 1524, 1548, 1646, 2962, 3010, 3019, 3031, 3035, 3041, 3044, 3050, 3050, 3054, 3059, 3062, 3067, 3068, 3079, 3084, 3090, 3092, 3099, 3108, 3124, 3124, 3240, 3259, 3563
Zero-point energy: 259.5 kcal/mol
Entropy at 298.15 K (vibrations below 60 cm^-1 counted as 60): 614.7 J/(mol K)
Rotational constants (GHz): 0.337, 0.213, 0.175

FC(F)(F)C(F)(F)C1CCCCC1, C8H11F5

Vibrational wavenumbers, cm⁻¹: 38, 68, 106, 136, 219, 226, 250, 268, 285, 344, 355, 380, 424, 439, 487, 504, 542, 601, 633, 735, 790, 803, 839, 873, 910, 914, 944, 1020, 1046, 1063, 1077, 1101, 1126, 1142, 1186, 1217, 1235, 1240, 1270, 1281, 1296, 1317, 1344, 1353, 1371, 1384, 1392, 1394, 1398, 1427, 1491, 1494, 1497, 1502, 1516, 3020, 3022, 3028, 3037, 3041, 3052, 3082, 3082, 3087, 3107, 3110
Zero-point energy: 118.6 kcal/mol
Entropy at 298.15 K (vibrations below 60 cm^-1 counted as 60): 446.8 J/(mol K)
Rotational constants (GHz): 1.488, 0.526, 0.467

FC(F)(F)[C@H](Nc1ccccc1)[C@@H]1CCC[C@H]2COC[C@@H]2C1, C17H22F3NO

Vibrational wavenumbers, cm⁻¹: 16, 27, 47, 62, 64, 79, 102, 127, 151, 165, 177, 190, 246, 259, 279, 283, 305, 320, 330, 372, 415, 440, 442, 478, 499, 510, 530, 554, 574, 601, 613, 628, 654, 681, 704, 719, 761, 774, 826, 831, 842, 872, 880, 894, 912, 922, 947, 960, 973, 975, 993, 1008, 1014, 1035, 1050, 1080, 1085, 1092, 1104, 1105, 1116, 1133, 1140, 1166, 1171, 1174, 1182, 1195, 1202, 1211, 1215, 1233, 1255, 1277, 1287, 1295, 1302, 1314, 1318, 1327, 1338, 1345, 1356, 1364, 1366, 1372, 1380, 1391, 1395, 1404, 1417, 1427, 1428, 1470, 1485, 1491, 1496, 1503, 1526, 1532, 1535, 1548, 1640, 1655, 2990, 2992, 3006, 3009, 3015, 3022, 3027, 3037, 3046, 3062, 3071, 3076, 3082, 3083, 3087, 3090, 3163, 3183, 3192, 3200, 3212, 3611
Zero-point energy: 233.3 kcal/mol
Entropy at 298.15 K (vibrations below 60 cm^-1 counted as 60): 603.8 J/(mol K)
Rotational constants (GHz): 0.396, 0.187, 0.140

FC(F)(F)[C@H](Oc1ccccc1S)c1cc(S)co1, C12H9F3O2S2

Vibrational wavenumbers, cm⁻¹: 17, 30, 37, 54, 67, 85, 124, 130, 156, 167, 173, 201, 224, 250, 290, 313, 341, 345, 378, 423, 447, 481, 532, 548, 549, 596, 606, 612, 666, 701, 724, 734, 756, 798, 805, 840, 849, 858, 918, 934, 945, 958, 968, 980, 987, 1067, 1090, 1115, 1129, 1156, 1164, 1181, 1186, 1225, 1233, 1255, 1270, 1302, 1320, 1332, 1341, 1400, 1429, 1481, 1522, 1552, 1629, 1636, 1637, 2691, 2734, 3055, 3183, 3196, 3209, 3218, 3269, 3290
Zero-point energy: 117.4 kcal/mol
Entropy at 298.15 K (vibrations below 60 cm^-1 counted as 60): 577.6 J/(mol K)
Rotational constants (GHz): 0.357, 0.233, 0.178

FC(F)(F)[C@H](Oc1ccnnc1)c1ncon1, C8H5F3N4O2

Vibrational wavenumbers, cm⁻¹: 25, 41, 53, 64, 92, 108, 171, 206, 249, 293, 301, 342, 354, 394, 516, 533, 540, 583, 601, 632, 666, 713, 756, 773, 834, 852, 868, 914, 919, 934, 944, 982, 983, 1000, 1005, 1061, 1122, 1130, 1139, 1194, 1202, 1232, 1294, 1301, 1316, 1338, 1342, 1395, 1405, 1417, 1476, 1524, 1595, 1611, 1626, 3070, 3193, 3201, 3220, 3283
Zero-point energy: 88.5 kcal/mol
Entropy at 298.15 K (vibrations below 60 cm^-1 counted as 60): 495.8 J/(mol K)
Rotational constants (GHz): 0.678, 0.361, 0.274

FC(F)(F)[C@H](Oc1ccsn1)C1CCCCC1, C11H14F3NOS

Vibrational wavenumbers, cm⁻¹: 17, 41, 46, 61, 84, 122, 159, 210, 228, 230, 281, 290, 326, 331, 373, 422, 441, 471, 473, 508, 536, 573, 630, 640, 683, 695, 729, 767, 801, 820, 843, 856, 872, 880, 894, 912, 919, 948, 994, 1003, 1061, 1071, 1076, 1084, 1105, 1123, 1137, 1157, 1194, 1206, 1229, 1266, 1271, 1295, 1306, 1310, 1321, 1347, 1372, 1378, 1386, 1390, 1395, 1411, 1425, 1432, 1453, 1488, 1492, 1493, 1498, 1512, 1570, 3009, 3016, 3018, 3024, 3025, 3035, 3078, 3078, 3083, 3090, 3097, 3105, 3240, 3257
Zero-point energy: 153.7 kcal/mol
Entropy at 298.15 K (vibrations below 60 cm^-1 counted as 60): 524.4 J/(mol K)
Rotational constants (GHz): 0.620, 0.276, 0.217